Reaction thermochemistry (computed, gas phase, 298.15 K, machine-learned potential, ±0.7 kcal/mol)

{"reaction": "O=C(O)C1(F)CO1 + methanol, CO -> COC(=O)C1(F)CO1 + water, O", "type": "esterification with methanol", "delta_h_kcal_per_mol": -5.7, "delta_g_kcal_per_mol": -4.5}
{"reaction": "O=C(O)C1(F)CO1 + methylamine, CN -> CNC(=O)C1(F)CO1 + water, O", "type": "condensation of the acid with methylamine", "delta_h_kcal_per_mol": -11.7, "delta_g_kcal_per_mol": -11.1}
{"reaction": "O=C(O)C1(F)CO1 + methane, C -> CC1(F)CO1 + formic acid, O=CO", "type": "exchange of groups with methane", "delta_h_kcal_per_mol": -1.1, "delta_g_kcal_per_mol": -2.9}
{"reaction": "O=C(O)C1(F)CO1 + chlorine, ClCl -> O=C(O)C1(F)OC1Cl + hydrogen chloride, Cl", "type": "chlorination of a saturated carbon", "delta_h_kcal_per_mol": -27.3, "delta_g_kcal_per_mol": -26.8}
{"reaction": "CC(=O)C(O)c1ccc([N+](=O)[O-])cc1 -> CC(=O)C(=O)c1ccc([N+](=O)[O-])cc1 + hydrogen, [H][H]", "type": "loss of hydrogen from the alcohol", "delta_h_kcal_per_mol": 20.7, "delta_g_kcal_per_mol": 11.9}
{"reaction": "CC(=O)C(O)c1ccc([N+](=O)[O-])cc1 + methane, C -> ethane, CC + O=CC(O)c1ccc([N+](=O)[O-])cc1", "type": "exchange of groups with methane", "delta_h_kcal_per_mol": 10.9, "delta_g_kcal_per_mol": 10.4}
{"reaction": "CC(=O)C(O)c1ccc([N+](=O)[O-])cc1 + hydroxylamine, NO -> CC(=NO)C(O)c1ccc([N+](=O)[O-])cc1 + water, O", "type": "oxime formation", "delta_h_kcal_per_mol": -9.7, "delta_g_kcal_per_mol": -8.2}
{"reaction": "CC(=O)C(O)c1ccc([N+](=O)[O-])cc1 + 3 hydrogen, [H][H] -> CC(=O)C(O)c1ccc(N)cc1 + 2 water, O", "type": "reduction of the nitro group with hydrogen", "delta_h_kcal_per_mol": -110.0, "delta_g_kcal_per_mol": -106.9}